Tautomeric equilibria (calculated, gas phase, 298.15 K, ±0.3 kcal/mol):

tautomer A,tautomer B,ΔH (A to B) (kcal/mol),ΔG (A to B) (kcal/mol),B at equilibrium (%)
Cc1c[nH]c(N)n1,Cc1cnc(N)[nH]1,0.8,0.8,22
Cc1c[nH]c(=N)[nH]1,Cc1cnc(N)[nH]1,-9.3,-8.6,>99
C=CCC=S,C=CC=CS,-5.9,-5.6,>99